**Conformers of CC(C)C(=O)CCCO (computed, isolated molecules, atoms numbered as in the SMILES, hydrogens last, ±0.4 kJ/mol)**

{"conformer": "1", "shape": "C1-C2-C4-O5 -30°; C2-C4-C6-C7 165°; C4-C6-C7-C8 -79°; C6-C7-C8-O9 50°; C7-C8-O9-H23 43°; hydrogen bond O9-H···O5 2.20 Å", "energy_above_the_lowest_kj_per_mol": 0.00}
{"conformer": "2", "shape": "C1-C2-C4-O5 -32°; C2-C4-C6-C7 165°; C4-C6-C7-C8 71°; C6-C7-C8-O9 -86°; C7-C8-O9-H23 42°; hydrogen bond O9-H···O5 1.86 Å", "energy_above_the_lowest_kj_per_mol": 2.92}
{"conformer": "3", "shape": "C1-C2-C4-O5 -96°; C2-C4-C6-C7 -154°; C4-C6-C7-C8 68°; C6-C7-C8-O9 58°; C7-C8-O9-H23 69°", "energy_above_the_lowest_kj_per_mol": 4.40}
{"conformer": "4", "shape": "C1-C2-C4-O5 -93°; C2-C4-C6-C7 84°; C4-C6-C7-C8 68°; C6-C7-C8-O9 -71°; C7-C8-O9-H23 76°; hydrogen bond O9-H···O5 2.12 Å", "energy_above_the_lowest_kj_per_mol": 4.74}
{"conformer": "5", "shape": "C1-C2-C4-O5 -4°; C2-C4-C6-C7 -163°; C4-C6-C7-C8 67°; C6-C7-C8-O9 58°; C7-C8-O9-H23 -180°", "energy_above_the_lowest_kj_per_mol": 5.79}